# Bond strengths (computed, gas phase, 298.15 K, ±0.02 eV)

## N#Cc1ccncn1

bond,radicals formed,bond dissociation enthalpy (eV)
C-C,[C]#N + [c]1ccncn1,5.346
C-H,N#Cc1[c]cncn1 + hydrogen atom ([H]),5.015
C-H,N#Cc1c[c]ncn1 + hydrogen atom ([H]),4.669
C-H,N#Cc1ccn[c]n1 + hydrogen atom ([H]),4.765

## COc1ccc2c([N+](=O)[O-])c[nH]c2c1

bond,radicals formed,bond dissociation enthalpy (eV)
C-O,methyl radical ([CH3]) + [O]c1ccc2c([N+](=O)[O-])c[nH]c2c1,2.737
C-O,methoxy radical (C[O]) + O=[N+]([O-])c1c[nH]c2c[c]ccc12,4.422
C-H,[CH2]Oc1ccc2c([N+](=O)[O-])c[nH]c2c1 + hydrogen atom ([H]),4.236
C-H,COc1[c]cc2c([N+](=O)[O-])c[nH]c2c1 + hydrogen atom ([H]),4.913
C-H,COc1c[c]c2c([N+](=O)[O-])c[nH]c2c1 + hydrogen atom ([H]),4.993
C-H,COc1ccc2c([N+](=O)[O-])[c][nH]c2c1 + hydrogen atom ([H]),5.294
N-H,COc1ccc2c(c1)[N]C=C2[N+](=O)[O-] + hydrogen atom ([H]),3.967
C-H,COc1[c]c2[nH]cc([N+](=O)[O-])c2cc1 + hydrogen atom ([H]),4.959
C-N,COc1ccc2[c]c[nH]c2c1 + O=[N+][O-],3.534

## NC(=O)c1cc2ccc(O)cc2o1

bond,radicals formed,bond dissociation enthalpy (eV)
C-N,amino radical ([NH2]) + O=[C]c1cc2ccc(O)cc2o1,4.370
C-C,N[C]=O + Oc1ccc2c[c]oc2c1,4.773
C-O,NC(=O)c1cc2cc[c]cc2o1 + hydroxyl radical ([OH]),4.828
N-H,[NH]C(=O)c1cc2ccc(O)cc2o1 + hydrogen atom ([H]),4.910
C-H,NC(=O)c1[c]c2ccc(O)cc2o1 + hydrogen atom ([H]),5.268
C-H,NC(=O)c1cc2[c]cc(O)cc2o1 + hydrogen atom ([H]),4.937
C-H,NC(=O)c1cc2c[c]c(O)cc2o1 + hydrogen atom ([H]),4.938
O-H,NC(=O)c1cc2ccc([O])cc2o1 + hydrogen atom ([H]),3.660
C-H,NC(=O)c1cc2ccc(O)[c]c2o1 + hydrogen atom ([H]),5.035

## CS(=O)(=O)c1cncc(C(F)(F)F)c1

bond,radicals formed,bond dissociation enthalpy (eV)
C-S,methyl radical ([CH3]) + O=[S](=O)c1cncc(C(F)(F)F)c1,3.154
C-S,C[S](=O)=O + FC(F)(F)c1c[c]cnc1,3.510
C-C,CS(=O)(=O)c1c[c]cnc1 + F[C](F)F,4.715
C-F,CS(=O)(=O)c1cncc([C](F)F)c1 + fluorine atom ([F]),5.123
C-H,[CH2]S(=O)(=O)c1cncc(C(F)(F)F)c1 + hydrogen atom ([H]),4.531
C-H,CS(=O)(=O)c1[c]ncc(C(F)(F)F)c1 + hydrogen atom ([H]),4.721
C-H,CS(=O)(=O)c1cn[c]c(C(F)(F)F)c1 + hydrogen atom ([H]),4.708
C-H,CS(=O)(=O)c1[c]c(C(F)(F)F)cnc1 + hydrogen atom ([H]),4.995

## C#CCOCOC(C)=O

bond,radicals formed,bond dissociation enthalpy (eV)
C-C,[C]#C + [CH2]OCOC(C)=O,5.210
C-O,C#C[CH2] + CC(=O)OC[O],3.064
C-O,C#CC[O] + [CH2]OC(C)=O,3.886
C-O,C#CCO[CH2] + CC([O])=O,3.887
C-O,C#CCOC[O] + acetyl radical (C[C]=O),4.163
C-C,C#CCOCO[C]=O + methyl radical ([CH3]),4.033
C-H,[C]#CCOCOC(C)=O + hydrogen atom ([H]),5.775
C-H,C#C[CH]OCOC(C)=O + hydrogen atom ([H]),3.730
C-H,C#CCO[CH]OC(C)=O + hydrogen atom ([H]),4.296
C-H,C#CCOCOC([CH2])=O + hydrogen atom ([H]),4.284

## FC(F)(F)c1ccon1

bond,radicals formed,bond dissociation enthalpy (eV)
C-F,fluorine atom ([F]) + F[C](F)c1ccon1,5.441
C-C,F[C](F)F + [c]1ccon1,4.780
C-H,FC(F)(F)c1[c]con1 + hydrogen atom ([H]),5.336
C-H,FC(F)(F)c1c[c]on1 + hydrogen atom ([H]),5.200

## CC(C)c1ccc(C=O)cc1

bond,radicals formed,bond dissociation enthalpy (eV)
C-C,methyl radical ([CH3]) + C[CH]c1ccc(C=O)cc1,3.269
C-C,isopropyl radical (C[CH]C) + O=Cc1cc[c]cc1,4.391
C-C,CC(C)c1cc[c]cc1 + formyl radical ([CH]=O),4.326
C-H,[CH2]C(C)c1ccc(C=O)cc1 + hydrogen atom ([H]),4.406
C-H,C[C](C)c1ccc(C=O)cc1 + hydrogen atom ([H]),3.708
C-H,CC(C)c1[c]cc(C=O)cc1 + hydrogen atom ([H]),4.858
C-H,CC(C)c1c[c]c(C=O)cc1 + hydrogen atom ([H]),4.903
C-H,CC(C)c1ccc([C]=O)cc1 + hydrogen atom ([H]),3.935

## COc1cc(Cl)cc(C(F)(F)F)c1

bond,radicals formed,bond dissociation enthalpy (eV)
C-O,methyl radical ([CH3]) + [O]c1cc(Cl)cc(C(F)(F)F)c1,2.954
C-O,methoxy radical (C[O]) + FC(F)(F)c1c[c]cc(Cl)c1,4.460
C-Cl,COc1c[c]cc(C(F)(F)F)c1 + chlorine atom ([Cl]),4.181
C-C,COc1c[c]cc(Cl)c1 + F[C](F)F,4.760
C-F,COc1cc(Cl)cc([C](F)F)c1 + fluorine atom ([F]),5.152
C-H,[CH2]Oc1cc(Cl)cc(C(F)(F)F)c1 + hydrogen atom ([H]),4.270
C-H,COc1[c]c(Cl)cc(C(F)(F)F)c1 + hydrogen atom ([H]),4.981
C-H,COc1cc(Cl)[c]c(C(F)(F)F)c1 + hydrogen atom ([H]),5.070
C-H,COc1[c]c(C(F)(F)F)cc(Cl)c1 + hydrogen atom ([H]),4.977